Effects of one substituent (calculated, gas phase, 298.15 K, from a machine-learned potential, ±0.6 kcal/mol)

Bond dissociation enthalpy:

substituent: molecule | product | bond dissociation enthalpy (kcal/mol)
- amino: NCC(=O)c1cccc(Cc2ccccc2)c1 | N[CH]C(=O)c1cccc(Cc2ccccc2)c1 + [H] | 76.1
- hydroxy: O=C(CO)c1cccc(Cc2ccccc2)c1 | O=C([CH]O)c1cccc(Cc2ccccc2)c1 + [H] | 80.8
- vinyl: C=CCC(=O)c1cccc(Cc2ccccc2)c1 | C=C[CH]C(=O)c1cccc(Cc2ccccc2)c1 + [H] | 80.8
- mercapto: O=C(CS)c1cccc(Cc2ccccc2)c1 | O=C([CH]S)c1cccc(Cc2ccccc2)c1 + [H] | 81.3
- methylthio: CSCC(=O)c1cccc(Cc2ccccc2)c1 | CS[CH]C(=O)c1cccc(Cc2ccccc2)c1 + [H] | 84.3
- methoxy: COCC(=O)c1cccc(Cc2ccccc2)c1 | CO[CH]C(=O)c1cccc(Cc2ccccc2)c1 + [H] | 84.3
- ethynyl: C#CCC(=O)c1cccc(Cc2ccccc2)c1 | C#C[CH]C(=O)c1cccc(Cc2ccccc2)c1 + [H] | 84.3
- formyl: O=CCC(=O)c1cccc(Cc2ccccc2)c1 | O=C[CH]C(=O)c1cccc(Cc2ccccc2)c1 + [H] | 90.4
- chloro: O=C(CCl)c1cccc(Cc2ccccc2)c1 | O=C([CH]Cl)c1cccc(Cc2ccccc2)c1 + [H] | 90.4
- cyano: N#CCC(=O)c1cccc(Cc2ccccc2)c1 | N#C[CH]C(=O)c1cccc(Cc2ccccc2)c1 + [H] | 90.5
- fluoro: O=C(CF)c1cccc(Cc2ccccc2)c1 | O=C([CH]F)c1cccc(Cc2ccccc2)c1 + [H] | 90.8
- methyl: CCC(=O)c1cccc(Cc2ccccc2)c1 | C[CH]C(=O)c1cccc(Cc2ccccc2)c1 + [H] | 91.3
- bromo: O=C(CBr)c1cccc(Cc2ccccc2)c1 | O=C([CH]Br)c1cccc(Cc2ccccc2)c1 + [H] | 92.0
- ethyl: CCCC(=O)c1cccc(Cc2ccccc2)c1 | CC[CH]C(=O)c1cccc(Cc2ccccc2)c1 + [H] | 92.3
- hydroxymethyl: O=C(CCO)c1cccc(Cc2ccccc2)c1 | O=C([CH]CO)c1cccc(Cc2ccccc2)c1 + [H] | 94.1
- aminomethyl: NCCC(=O)c1cccc(Cc2ccccc2)c1 | NC[CH]C(=O)c1cccc(Cc2ccccc2)c1 + [H] | 94.2
- H: CC(=O)c1cccc(Cc2ccccc2)c1 | [CH2]C(=O)c1cccc(Cc2ccccc2)c1 + [H] | 96.6

Condensation of the acid with methylamine with CN:

substituent: molecule | product | reaction enthalpy (kcal/mol)
- cyano: N#CN(CO)C(=O)O | CNC(=O)N(C#N)CO + O | -12.0
- nitro: O=C(O)N(CO)[N+](=O)[O-] | CNC(=O)N(CO)[N+](=O)[O-] + O | -10.4
- dimethylphosphino: CP(C)N(CO)C(=O)O | CNC(=O)N(CO)P(C)C + O | -8.5
- difluoromethyl: O=C(O)N(CO)C(F)F | CNC(=O)N(CO)C(F)F + O | -7.8
- 2-furyl: O=C(O)N(CO)c1ccco1 | CNC(=O)N(CO)c1ccco1 + O | -7.6
- phenyl: O=C(O)N(CO)c1ccccc1 | CNC(=O)N(CO)c1ccccc1 + O | -6.9
- H: O=C(O)NCO | CNC(=O)NCO + O | -4.9

Proton affinity:

substituent: molecule | product | proton affinity (kcal/mol)
- nitro: O=C(C[N+](=O)[O-])Nc1cccc(C2CC2)c1 | O=[N+]([O-])CC(=[OH+])Nc1cccc(C2CC2)c1 | 204.8
- chloro: O=C(CCl)Nc1cccc(C2CC2)c1 | [OH+]=C(CCl)Nc1cccc(C2CC2)c1 | 206.0
- cyano: N#CCC(=O)Nc1cccc(C2CC2)c1 | N#CCC(=[OH+])Nc1cccc(C2CC2)c1 | 206.2
- bromo: O=C(CBr)Nc1cccc(C2CC2)c1 | [OH+]=C(CBr)Nc1cccc(C2CC2)c1 | 209.2
- fluoro: O=C(CF)Nc1cccc(C2CC2)c1 | [OH+]=C(CF)Nc1cccc(C2CC2)c1 | 210.2
- methylsulfonyl: CS(=O)(=O)CC(=O)Nc1cccc(C2CC2)c1 | CS(=O)(=O)CC(=[OH+])Nc1cccc(C2CC2)c1 | 210.9
- trifluoromethyl: O=C(CC(F)(F)F)Nc1cccc(C2CC2)c1 | [OH+]=C(CC(F)(F)F)Nc1cccc(C2CC2)c1 | 211.2
- ethynyl: C#CCC(=O)Nc1cccc(C2CC2)c1 | C#CCC(=[OH+])Nc1cccc(C2CC2)c1 | 212.8
- hydroxy: O=C(CO)Nc1cccc(C2CC2)c1 | OCC(=[OH+])Nc1cccc(C2CC2)c1 | 212.9
- mercapto: O=C(CS)Nc1cccc(C2CC2)c1 | [OH+]=C(CS)Nc1cccc(C2CC2)c1 | 213.5
- H: CC(=O)Nc1cccc(C2CC2)c1 | CC(=[OH+])Nc1cccc(C2CC2)c1 | 213.8
- formyl: O=CCC(=O)Nc1cccc(C2CC2)c1 | O=CCC(=[OH+])Nc1cccc(C2CC2)c1 | 214.4
- carboxy: O=C(O)CC(=O)Nc1cccc(C2CC2)c1 | O=C(O)CC(=[OH+])Nc1cccc(C2CC2)c1 | 214.9
- methyl: CCC(=O)Nc1cccc(C2CC2)c1 | CCC(=[OH+])Nc1cccc(C2CC2)c1 | 215.4
- methylthio: CSCC(=O)Nc1cccc(C2CC2)c1 | CSCC(=[OH+])Nc1cccc(C2CC2)c1 | 215.8
- ethyl: CCCC(=O)Nc1cccc(C2CC2)c1 | CCCC(=[OH+])Nc1cccc(C2CC2)c1 | 216.3
- methoxy: COCC(=O)Nc1cccc(C2CC2)c1 | COCC(=[OH+])Nc1cccc(C2CC2)c1 | 216.6
- vinyl: C=CCC(=O)Nc1cccc(C2CC2)c1 | C=CCC(=[OH+])Nc1cccc(C2CC2)c1 | 217.0
- isopropyl: CC(C)CC(=O)Nc1cccc(C2CC2)c1 | CC(C)CC(=[OH+])Nc1cccc(C2CC2)c1 | 217.3
- acetoxy: CC(=O)OCC(=O)Nc1cccc(C2CC2)c1 | CC(=O)OCC(=[OH+])Nc1cccc(C2CC2)c1 | 217.4
- tert-butyl: CC(C)(C)CC(=O)Nc1cccc(C2CC2)c1 | CC(C)(C)CC(=[OH+])Nc1cccc(C2CC2)c1 | 218.5
- acetyl: CC(=O)CC(=O)Nc1cccc(C2CC2)c1 | CC(=O)CC(=[OH+])Nc1cccc(C2CC2)c1 | 218.5
- methoxycarbonyl: COC(=O)CC(=O)Nc1cccc(C2CC2)c1 | COC(=O)CC(=[OH+])Nc1cccc(C2CC2)c1 | 218.7
- amino: NCC(=O)Nc1cccc(C2CC2)c1 | NCC(=[OH+])Nc1cccc(C2CC2)c1 | 219.6
- cyclopropyl: O=C(CC1CC1)Nc1cccc(C2CC2)c1 | [OH+]=C(CC1CC1)Nc1cccc(C2CC2)c1 | 220.0
- carbamoyl: NC(=O)CC(=O)Nc1cccc(C2CC2)c1 | NC(=O)CC(=[OH+])Nc1cccc(C2CC2)c1 | 220.9
- hydroxymethyl: O=C(CCO)Nc1cccc(C2CC2)c1 | OCCC(=[OH+])Nc1cccc(C2CC2)c1 | 221.2
- acetamido: CC(=O)NCC(=O)Nc1cccc(C2CC2)c1 | CC(=O)NCC(=[OH+])Nc1cccc(C2CC2)c1 | 222.2
- dimethylamino: CN(C)CC(=O)Nc1cccc(C2CC2)c1 | CN(C)CC(=[OH+])Nc1cccc(C2CC2)c1 | 222.3
- aminomethyl: NCCC(=O)Nc1cccc(C2CC2)c1 | NCCC(=[OH+])Nc1cccc(C2CC2)c1 | 229.8